Distorted molecules, calculated positions (nm) and forces (kJ/mol/nm, ±9). Atoms in the order of the SMILES, hydrogens last

N#CCCC(=O)O/N=C/N:

Energy above the relaxed shape: 502.5 kJ/mol

17
positions, forces
N 0.4086 0.0294 0.1554 3784 -642 -891
C 0.3002 0.0570 0.1686 -3530 -121 1596
C 0.1609 0.0710 0.2080 782 3765 -7816
C 0.0679 0.0266 0.0632 3632 -1890 6781
C -0.0689 0.0443 0.1156 3021 955 -3351
O -0.1098 0.0967 0.2109 -846 854 3726
O -0.1460 0.0271 0.0161 -5253 -1423 -3382
N -0.0939 -0.0359 -0.1009 -3808 -619 -3356
C -0.2025 -0.0648 -0.1917 20170 -195 -1042
N -0.1610 -0.1266 -0.3095 -15071 2529 3775
H 0.1342 0.0276 0.2904 -1376 -2681 4262
H 0.1462 0.1802 0.2137 -313 -484 314
H 0.0905 -0.0814 0.0610 -82 496 -577
H 0.1127 0.0781 -0.0161 -230 801 -1126
H -0.2846 -0.0662 -0.1662 -14305 360 4013
H -0.0800 -0.1368 -0.3312 11460 -1140 -3242
H -0.2419 -0.1201 -0.3756 1963 -564 315

O=C(O)[C@@H](CO)c1ccccc1:

Energy above the relaxed shape: 212.6 kJ/mol

22
positions, forces
O -0.2238 0.1921 0.0350 -37 -30 96
C -0.1116 0.1674 0.0723 1216 1216 -113
O -0.0184 0.2625 0.0887 -113 239 -54
C -0.0592 0.0296 0.1048 62 2341 -517
C -0.1872 -0.0400 0.1067 4138 -9215 2695
O -0.2691 -0.0311 0.2139 -1410 2278 -260
C 0.0404 -0.0149 0.0001 -293 -214 -61
C 0.1657 -0.0627 0.0373 -24 32 43
C 0.2558 -0.1071 -0.0588 -11 24 -1
C 0.2212 -0.1042 -0.1934 -8 10 10
C 0.0962 -0.0565 -0.2314 -23 6 -21
C 0.0062 -0.0122 -0.1352 26 -4 11
H -0.0598 0.3463 0.0644 33 85 14
H -0.0089 0.0364 0.2013 -256 -208 60
H -0.1357 -0.1660 0.1450 -863 2537 -1317
H -0.2226 -0.0800 0.0177 -1170 376 -1787
H -0.3161 0.0451 0.1789 -1241 538 1168
H 0.1930 -0.0647 0.1420 -6 -17 17
H 0.3529 -0.1438 -0.0286 -12 5 5
H 0.2912 -0.1384 -0.2683 2 -6 2
H 0.0686 -0.0537 -0.3359 8 1 21
H -0.0908 0.0252 -0.1654 -15 8 -12

C=C[C@@H](C#CC)OC/C=C\P(C)C:

Energy above the relaxed shape: 52.7 kJ/mol

30
positions, forces
C -0.3829 0.1183 -0.0923 188 -95 -71
C -0.3488 0.0302 0.0011 14 -1278 61
C -0.2391 -0.0785 -0.0091 3057 8305 -432
C -0.1520 -0.0485 -0.1295 -822 -961 719
C -0.0753 -0.0343 -0.2215 6 3 -24
C 0.0204 -0.0173 -0.3303 16 71 -1
O -0.1557 -0.0489 0.1083 -691 -943 -674
C -0.0584 -0.1519 0.1236 117 -2 188
C 0.0346 -0.1125 0.2338 1 -35 -53
C 0.1543 -0.0567 0.2124 -9 13 -12
P 0.2224 -0.0184 0.0476 9 -21 4
C 0.3911 0.0326 0.0994 -7 -9 -7
C 0.1466 0.1474 0.0229 -4 23 10
H -0.4675 0.1839 -0.0783 82 92 90
H -0.3272 0.1263 -0.1846 -57 -56 -27
H -0.4044 0.0229 0.0938 -40 87 11
H -0.2746 -0.1685 -0.0094 -1936 -5189 140
H 0.0106 0.0813 -0.3756 9 -8 -6
H 0.0052 -0.0923 -0.4077 -11 14 29
H 0.1218 -0.0277 -0.2919 15 -2 -4
H -0.1092 -0.2463 0.1467 50 -7 28
H -0.0027 -0.1643 0.0304 11 -7 -5
H -0.0002 -0.1274 0.3353 -7 -2 24
H 0.2147 -0.0296 0.2986 13 7 14
H 0.4434 0.0751 0.0139 6 2 -4
H 0.4471 -0.0546 0.1331 -4 5 0
H 0.3886 0.1066 0.1795 3 6 11
H 0.1645 0.2133 0.1080 2 -8 -7
H 0.1885 0.1927 -0.0671 2 0 0
H 0.0394 0.1349 0.0090 -10 -5 -3

CN(/C=C/CCl)CC(C)(C)C:

Energy above the relaxed shape: 384.7 kJ/mol

29
positions, forces
C 0.1015 -0.1285 -0.1487 -3082 -1995 6143
N 0.0811 -0.0211 -0.0410 1333 -3608 -1132
C 0.1271 -0.0527 0.0840 1747 -9781 -4320
C 0.1911 -0.1800 0.1331 -4166 6876 -2873
C 0.2234 -0.1788 0.2682 2339 -394 1953
Cl 0.4211 -0.1987 0.2662 -635 3 536
C 0.0164 0.1020 -0.0678 2020 -487 -5181
C -0.1322 0.1088 -0.0572 760 -2895 -1570
C -0.1652 0.2415 -0.0962 -3547 2845 26
C -0.2044 0.0064 -0.1473 3326 612 826
C -0.1570 0.0794 0.0803 -1226 1277 4022
H 0.1963 -0.1691 -0.1472 2312 -173 192
H 0.0370 -0.2277 -0.1060 1184 2406 -1465
H 0.0739 -0.1027 -0.2414 -1270 1187 -2973
H 0.1316 0.0275 0.1288 417 7237 5590
H 0.1781 -0.2593 0.0679 249 -1759 -500
H 0.1924 -0.2654 0.3201 44 -1069 553
H 0.2110 -0.0956 0.3391 -144 95 -1114
H 0.0508 0.1256 -0.1843 -1012 -338 2453
H 0.0677 0.1780 -0.0162 226 1075 1070
H -0.2808 0.2505 -0.0867 1661 309 154
H -0.1510 0.2638 -0.2025 611 68 328
H -0.1166 0.3100 -0.0243 -338 286 -768
H -0.3055 0.0154 -0.1362 -2502 -97 229
H -0.1620 -0.0896 -0.1285 -332 -937 400
H -0.1712 0.0299 -0.2435 -32 342 -1887
H -0.2580 0.0963 0.1172 -565 -324 -522
H -0.1254 -0.0150 0.1204 233 -546 -267
H -0.1080 0.1571 0.1410 388 -214 93

CN(C)COCF:

Energy above the relaxed shape: 92.7 kJ/mol

17
positions, forces
C 0.0120 -0.1845 -0.0715 -1638 3209 -2771
N -0.0006 -0.0285 -0.0510 219 -2855 239
C -0.0950 0.0327 -0.1450 -195 -2553 152
C -0.0383 -0.0094 0.0874 -894 2068 -1289
O -0.0219 0.1277 0.1183 2158 1159 150
C 0.1234 0.1676 0.1268 -3875 -462 -345
F 0.1642 0.1076 0.2433 807 659 -631
H -0.0864 -0.2346 -0.0565 621 217 -124
H 0.0469 -0.1926 -0.1794 -506 -322 1366
H 0.0849 -0.2180 -0.0064 1330 -762 1234
H -0.0959 0.1352 -0.1250 -473 1452 362
H -0.0526 0.0194 -0.2449 -352 -122 12
H -0.1977 -0.0181 -0.1356 1087 912 -314
H 0.0218 -0.0684 0.1501 666 -981 787
H -0.1458 -0.0208 0.1070 81 -547 -52
H 0.1118 0.2804 0.1328 788 -1469 164
H 0.1701 0.1256 0.0345 179 395 1059

C[C@@H](C=O)C(C)(C)C:

Energy above the relaxed shape: 34.1 kJ/mol

22
positions, forces
C 0.1733 -0.0742 -0.0898 43 670 -2083
C 0.1005 0.0127 0.0085 866 1195 1588
C 0.1284 0.1607 -0.0155 1038 416 -1592
O 0.1748 0.2042 -0.1210 -639 -559 1254
C -0.0498 -0.0073 0.0250 -334 -1370 -296
C -0.0725 -0.1546 0.0585 -2103 -199 346
C -0.1081 0.0729 0.1389 1310 2539 -1196
C -0.1237 0.0243 -0.1039 -771 316 -97
H 0.1318 -0.0576 -0.1944 508 -280 1191
H 0.1656 -0.1787 -0.0667 -55 -413 173
H 0.2803 -0.0469 -0.0968 -571 -101 174
H 0.1453 -0.0046 0.1103 -348 34 -590
H 0.1113 0.2332 0.0661 -179 -304 37
H -0.0451 -0.2246 -0.0177 204 -147 -643
H -0.0206 -0.1840 0.1469 488 -86 759
H -0.1830 -0.1739 0.0800 1249 328 -305
H -0.2089 0.0506 0.1491 -1817 -598 345
H -0.0565 0.0586 0.2315 316 -132 567
H -0.1065 0.1841 0.1128 110 -1257 469
H -0.0894 -0.0359 -0.1867 145 -263 -169
H -0.2329 0.0050 -0.0932 694 210 24
H -0.1085 0.1284 -0.1332 -156 2 45